## Calculated bond lengths and angles (isolated molecules, atoms numbered as in the SMILES, hydrogens last)

### C=C[C@@H](Br)CCCCO

bond,length (Å)
C1=C2,1.332
C2-C3,1.487
C3-Br4,1.972
C3-C5,1.519
C5-C6,1.524
C6-C7,1.522
C7-C8,1.512
C8-O9,1.423

angle,value (degrees)
C1-C2-C3,123.4
C2-C3-Br4,108.0
C2-C3-C5,114.0
Br4-C3-C5,108.4
C3-C5-C6,111.9
C5-C6-C7,111.6
C6-C7-C8,113.0
C7-C8-O9,108.0

### C=C[C@@H](Br)CCc1ccc(Cl)cc1

bond,length (Å)
C1=C2,1.332
C2-C3,1.487
C3-Br4,1.975
C3-C5,1.518
C5-C6,1.530
C6-C7,1.505
C7:C8,1.396
C8:C9,1.389
C9:C10,1.389
C10-Cl11,1.732
C10:C12,1.387
C12:C13,1.391
C13:C7,1.394

angle,value (degrees)
C1-C2-C3,122.9
C2-C3-Br4,108.0
C2-C3-C5,112.9
Br4-C3-C5,109.6
C3-C5-C6,114.7
C5-C6-C7,112.4
C6-C7-C8,120.5
C6-C7-C13,121.1
C8-C7-C13,118.4
C7-C8-C9,121.3
C8-C9-C10,119.0
C9-C10-Cl11,119.4
C9-C10-C12,121.0
Cl11-C10-C12,119.6

### C=CC[C@@H](Br)CCC(=O)OC

bond,length (Å)
C1=C2,1.332
C2-C3,1.499
C3-C4,1.522
C4-Br5,1.966
C4-C6,1.517
C6-C7,1.518
C7-C8,1.506
C8=O9,1.206
C8-O10,1.341
O10-C11,1.432

angle,value (degrees)
C1-C2-C3,124.4
C2-C3-C4,111.1
C3-C4-Br5,108.6
C3-C4-C6,113.2
Br5-C4-C6,109.6
C4-C6-C7,114.4
C6-C7-C8,112.5
C7-C8-O9,125.5
C7-C8-O10,111.2
O9-C8-O10,123.3
C8-O10-C11,114.5